Calculated enthalpies of homolysis (gas phase, 298.15 K, some bonds left out, ±2 kJ/mol)

CSC(NC(C)=O)NC(=O)c1ccccc1:

| bond | radicals formed | enthalpy of homolysis (kJ/mol) |
| --- | --- | --- |
| C-H | CSC(NC(C)=O)NC(=O)c1cc[c]cc1 + [H] | 472 |
| C-H | CSC(NC(C)=O)NC(=O)c1c[c]ccc1 + [H] | 472 |
| C-H | CSC(NC(C)=O)NC(=O)c1[c]cccc1 + [H] | 466 |
| N-H | CSC([N]C(C)=O)NC(=O)c1ccccc1 + [H] | 453 |
| C-C | CSC(N[C]=O)NC(C)=O + [c]1ccccc1 | 430 |
| C-H | [CH2]C(=O)NC(NC(=O)c1ccccc1)SC + [H] | 419 |
| C-N | CSC([NH])NC(=O)c1ccccc1 + C[C]=O | 401 |
| C-N | CSC([NH])NC(C)=O + O=[C]c1ccccc1 | 399 |
| C-H | [CH2]SC(NC(C)=O)NC(=O)c1ccccc1 + [H] | 396 |
| C-C | CSC(N[C]=O)NC(=O)c1ccccc1 + [CH3] | 375 |
| C-N | CS[CH]NC(=O)c1ccccc1 + CC([NH])=O | 370 |
| C-H | CS[C](NC(C)=O)NC(=O)c1ccccc1 + [H] | 369 |
| C-N | CS[CH]NC(C)=O + [NH]C(=O)c1ccccc1 | 367 |
| C-S | [CH3] + CC(=O)NC([S])NC(=O)c1ccccc1 | 307 |
| C-S | C[S] + CC(=O)N[CH]NC(=O)c1ccccc1 | 260 |

CC(N)(O)c1ccc(Cl)cc1:

| bond | radicals formed | enthalpy of homolysis (kJ/mol) |
| --- | --- | --- |
| C-H | CC(N)(O)c1c[c]c(Cl)cc1 + [H] | 478 |
| C-H | CC(N)(O)c1[c]cc(Cl)cc1 + [H] | 473 |
| O-H | CC(N)([O])c1ccc(Cl)cc1 + [H] | 442 |
| N-H | CC([NH])(O)c1ccc(Cl)cc1 + [H] | 431 |
| C-H | [CH2]C(N)(O)c1ccc(Cl)cc1 + [H] | 430 |
| C-C | C[C](N)O + Clc1cc[c]cc1 | 415 |
| C-Cl | CC(N)(O)c1cc[c]cc1 + [Cl] | 407 |
| C-O | C[C](N)c1ccc(Cl)cc1 + [OH] | 350 |
| C-N | C[C](O)c1ccc(Cl)cc1 + [NH2] | 323 |
| C-C | [CH3] + N[C](O)c1ccc(Cl)cc1 | 313 |

CC(CCN(C)C)OS(C)(=O)=O:

| bond | radicals formed | enthalpy of homolysis (kJ/mol) |
| --- | --- | --- |
| C-H | [CH2]S(=O)(=O)OC(C)CCN(C)C + [H] | 440 |
| C-H | [CH2]C(CCN(C)C)OS(C)(=O)=O + [H] | 431 |
| C-H | CC([CH]CN(C)C)OS(C)(=O)=O + [H] | 422 |
| C-H | C[C](CCN(C)C)OS(C)(=O)=O + [H] | 413 |
| C-H | CC(C[CH]N(C)C)OS(C)(=O)=O + [H] | 391 |
| C-H | [CH2]N(C)CCC(C)OS(C)(=O)=O + [H] | 390 |
| C-C | [CH3] + CN(C)CC[CH]OS(C)(=O)=O | 388 |
| C-O | C[CH]CCN(C)C + CS([O])(=O)=O | 383 |
| C-C | C[CH]OS(C)(=O)=O + [CH2]CN(C)C | 380 |
| C-C | [CH2]C(C)OS(C)(=O)=O + [CH2]N(C)C | 352 |
| O-S | CC([O])CCN(C)C + C[S](=O)=O | 348 |
| C-N | [CH2]CC(C)OS(C)(=O)=O + C[N]C | 337 |
| C-N | C[N]CCC(C)OS(C)(=O)=O + [CH3] | 331 |
| C-S | CC(CCN(C)C)O[S](=O)=O + [CH3] | 317 |